Enthalpies of isomers, computed (gas phase, 298.15 K):

C11H11NO2 (±0.6 kcal/mol):

isomer: enthalpy above the lowest of these (kcal/mol)
- CC(=O)Oc1ccc2c(C)c[nH]c2c1: 0.0
- COC(=O)[C@@H](CC#N)c1ccccc1: 11.4
- C=C(/C=C/CC(=O)O)c1ccncc1: 23.1
- C#C[C@@H](CO)NC(=O)c1ccccc1: 45.8

C5H6BrNO2 (±0.4 kcal/mol):

- N#C[C@@H](CBr)CC(=O)O: 0.0
- N#CCC[C@@H](Br)C(=O)O: 0.7
- CC(=O)O[C@@H](C#N)CBr: 12.0
- C#CCOC(=O)NCBr: 40.9
- C#CCNC(=O)OCBr: 42.2
- C#CCC[C@@H](Br)[N+](=O)[O-]: 111.5

C10H12O (±0.2 kcal/mol):

- C#C/C=C(\CC(C)=O)C1CC1: 0.0
- C#C/C=C(/CC(C)=O)C1CC1: 2.3

C13H14ClNO (±0.7 kcal/mol):

- NC(=O)[C@@H]1CCC=C[C@H]1c1ccc(Cl)cc1: 0.0
- CC(=O)N/C=C(/c1ccc(Cl)cc1)C1CC1: 25.1
- C=C[C@@H](N/C=C\C(C)=O)c1ccc(Cl)cc1: 30.1
- C=C[C@@H](N/C=C/[C@H]1CO1)c1ccc(Cl)cc1: 67.9

C6H8FNO3 (±0.2 kcal/mol):

- O=C1CC[C@@H]([N+](=O)[O-])C[C@@H]1F: 0.0
- O=C1CC[C@@H]([N+](=O)[O-])C[C@H]1F: 0.7

C8H17BrN2O4S (±0.3 kcal/mol):

- NS(=O)(=O)[C@@]1(O)CCCCN[C@@]1(Br)CCO: 0.0
- NS(=O)(=O)[C@@]1(O)CCCCN[C@]1(Br)CCO: 1.4